# Conformers (calculated, isolated molecules, atoms numbered as in the SMILES, hydrogens last, ±0.4 kJ/mol)

## N[C@@H]1CC[C@H]2CCCCS[C@@H]2S1

conformer: shape | relative energy (kJ/mol)
1: H13-N1-C2-C3 -179°; N1 on C2 equatorial; C6 on C5 equatorial; S10 on C11 equatorial | 0.00
2: H13-N1-C2-C3 -179°; N1 on C2 equatorial; C6 on C5 equatorial; S10 on C11 equatorial | 2.42
3: H13-N1-C2-C3 -178°; N1 on C2 equatorial; C6 on C5 equatorial; S10 on C11 equatorial | 9.04
4: H13-N1-C2-C3 53°; N1 on C2 equatorial; C6 on C5 equatorial; S10 on C11 equatorial | 11.41
5: H13-N1-C2-C3 -173°; N1 on C2 equatorial; C6 on C5 equatorial; S10 on C11 equatorial | 14.02

## N[C@@H]1CC[C@H]2N[C@@H]2[C@H]1CSC1CCCC1

1: H16-N1-C2-C3 75°; C7-C8-C9-S10 50°; C8-C9-S10-C11 161°; C9-S10-C11-C12 -73°; N1 on C2 equatorial; N6 on C5 equatorial; N6 on C7 equatorial; C9 on C8 equatorial | 0.00
2: H16-N1-C2-C3 -171°; C7-C8-C9-S10 -178°; C8-C9-S10-C11 65°; C9-S10-C11-C12 56° | 3.38
3: H16-N1-C2-C3 -176°; C7-C8-C9-S10 -51°; C8-C9-S10-C11 -51°; C9-S10-C11-C12 -177° | 5.09
4: H16-N1-C2-C3 -175°; C7-C8-C9-S10 -179°; C8-C9-S10-C11 173°; C9-S10-C11-C12 65° | 7.75
5: H16-N1-C2-C3 -54°; C7-C8-C9-S10 -53°; C8-C9-S10-C11 -53°; C9-S10-C11-C12 -60° | 9.41

## N[C@@H]1CC[C@H]2OC[C@@H](CO)[C@@H]12

1: H12-N1-C2-C3 52°; C7-C8-C9-O10 173°; C8-C9-O10-H25 -72°; hydrogen bond O10-H···N1 1.99 Å | 0.00
2: H12-N1-C2-C3 -69°; C7-C8-C9-O10 177°; C8-C9-O10-H25 59°; hydrogen bond N1-H···O10 2.23 Å | 14.90
3: H12-N1-C2-C3 -72°; C7-C8-C9-O10 180°; C8-C9-O10-H25 169°; hydrogen bond N1-H···O10 2.25 Å | 16.56
4: H12-N1-C2-C3 -179°; C7-C8-C9-O10 54°; C8-C9-O10-H25 -25°; hydrogen bond O10-H···O6 1.98 Å | 18.34
5: H12-N1-C2-C3 -175°; C7-C8-C9-O10 55°; C8-C9-O10-H25 -27°; hydrogen bond O10-H···O6 2.00 Å | 19.82

## N[C@@H]1CC[C@H]2OC[C@@H](CO)[C@H]12

1: H12-N1-C2-C3 -175°; C7-C8-C9-O10 -180°; C8-C9-O10-H25 179° | 0.00
2: H12-N1-C2-C3 52°; C7-C8-C9-O10 178°; C8-C9-O10-H25 4°; hydrogen bond O10-H···N1 2.19 Å | 0.94
3: H12-N1-C2-C3 -172°; C7-C8-C9-O10 -179°; C8-C9-O10-H25 80° | 4.51
4: H12-N1-C2-C3 -59°; C7-C8-C9-O10 -63°; C8-C9-O10-H25 177° | 5.33
5: H12-N1-C2-C3 59°; C7-C8-C9-O10 179°; C8-C9-O10-H25 -66° | 6.41

## N[C@@H]1CC[C@H]2OC[C@H](CO)[C@@H]12

1: H12-N1-C2-C3 49°; C7-C8-C9-O10 177°; C8-C9-O10-H25 46°; hydrogen bond O10-H···N1 2.09 Å | 0.00
2: H12-N1-C2-C3 55°; C7-C8-C9-O10 -62°; C8-C9-O10-H25 41°; hydrogen bond O10-H···O6 2.08 Å | 4.88
3: H12-N1-C2-C3 -65°; C7-C8-C9-O10 63°; C8-C9-O10-H25 179° | 5.80
4: H12-N1-C2-C3 -65°; C7-C8-C9-O10 61°; C8-C9-O10-H25 62° | 6.79
5: H12-N1-C2-C3 57°; C7-C8-C9-O10 179°; C8-C9-O10-H25 -177° | 12.95

## N[C@@H]1CCC[C@@H](B(O)O)C1

1: H11-N1-C2-C3 66°; C5-C6-B7-O8 180°; C6-B7-O8-H21 -180°; C6-B7-O9-H22 0°; N1 on C2 axial; B7 on C6 equatorial | 0.00
2: H11-N1-C2-C3 65°; C5-C6-B7-O8 -179°; C6-B7-O8-H21 -1°; C6-B7-O9-H22 0°; N1 on C2 axial; B7 on C6 equatorial | 9.96
3: H11-N1-C2-C3 -68°; C5-C6-B7-O8 91°; C6-B7-O8-H21 -177°; C6-B7-O9-H22 -4° | 21.82
4: H11-N1-C2-C3 -60°; C5-C6-B7-O8 -26°; C6-B7-O8-H21 -178°; C6-B7-O9-H22 -2° | 26.30
5: H11-N1-C2-C3 -170°; C5-C6-B7-O8 -166°; C6-B7-O8-H21 -178°; C6-B7-O9-H22 178° | 32.21